## Calculated enthalpies of homolysis (gas phase, 298.15 K, some bonds left out, from a machine-learned potential, ±2 kJ/mol)

### COC(=O)C(O)OC(C)=O

bond: radicals formed | enthalpy of homolysis (kJ/mol)
C-O: methyl radical, [CH3] + CC(=O)OC(O)C([O])=O | 374.8
C-O: methoxy radical, C[O] + CC(=O)OC(O)[C]=O | 423.0
C-C: CO[C]=O + CC(=O)O[CH]O | 369.0
C-O: COC(=O)[CH]OC(C)=O + hydroxyl radical, [OH] | 388.8
C-O: COC(=O)[CH]O + CC([O])=O | 320.1
C-O: COC(=O)C([O])O + acetyl radical, C[C]=O | 412.7
C-C: COC(=O)C(O)O[C]=O + methyl radical, [CH3] | 396.0
C-H: COC(=O)[C](O)OC(C)=O + hydrogen atom, [H] | 374.9
O-H: COC(=O)C([O])OC(C)=O + hydrogen atom, [H] | 453.1
C-H: [CH2]C(=O)OC(O)C(=O)OC + hydrogen atom, [H] | 412.8

### COC(=O)C(O)SC

C-O: methyl radical, [CH3] + CSC(O)C([O])=O | 354.5
C-O: methoxy radical, C[O] + CSC(O)[C]=O | 425.0
C-C: CO[C]=O + CS[CH]O | 359.5
C-O: COC(=O)[CH]SC + hydroxyl radical, [OH] | 343.2
C-S: COC(=O)[CH]O + C[S] | 243.2
C-S: COC(=O)C(O)[S] + methyl radical, [CH3] | 316.7
C-H: [CH2]OC(=O)C(O)SC + hydrogen atom, [H] | 418.3
C-H: COC(=O)[C](O)SC + hydrogen atom, [H] | 350.0
O-H: COC(=O)C([O])SC + hydrogen atom, [H] | 443.3
C-H: [CH2]SC(O)C(=O)OC + hydrogen atom, [H] | 397.3

### COC(=O)COC(=O)C(O)C(=O)OC

C-O: methyl radical, [CH3] + COC(=O)C(O)C(=O)OCC([O])=O | 378.2
C-O: methoxy radical, C[O] + COC(=O)C(O)C(=O)OC[C]=O | 426.7
C-C: CO[C]=O + [CH2]OC(=O)C(O)C(=O)OC | 386.2
C-O: [CH2]C(=O)OC + COC(=O)C(O)C([O])=O | 356.9
C-O: COC(=O)C[O] + COC(=O)C(O)[C]=O | 427.3
C-C: COC(=O)CO[C]=O + COC(=O)[CH]O | 320.4
C-O: COC(=O)[CH]C(=O)OCC(=O)OC + hydroxyl radical, [OH] | 379.3
C-C: COC(=O)COC(=O)[CH]O + CO[C]=O | 315.4
C-O: COC(=O)COC(=O)C(O)[C]=O + methoxy radical, C[O] | 423.2
C-O: COC(=O)COC(=O)C(O)C([O])=O + methyl radical, [CH3] | 377.6
C-H: [CH2]OC(=O)COC(=O)C(O)C(=O)OC + hydrogen atom, [H] | 418.8
C-H: COC(=O)[CH]OC(=O)C(O)C(=O)OC + hydrogen atom, [H] | 397.3
C-H: COC(=O)COC(=O)[C](O)C(=O)OC + hydrogen atom, [H] | 350.5
O-H: COC(=O)COC(=O)C([O])C(=O)OC + hydrogen atom, [H] | 470.7
C-H: [CH2]OC(=O)C(O)C(=O)OCC(=O)OC + hydrogen atom, [H] | 421.7

### COC(=O)COC(=O)C(O)C(C)C

C-O: methyl radical, [CH3] + CC(C)C(O)C(=O)OCC([O])=O | 378.0
C-O: methoxy radical, C[O] + CC(C)C(O)C(=O)OC[C]=O | 422.3
C-C: CO[C]=O + [CH2]OC(=O)C(O)C(C)C | 383.6
C-O: [CH2]C(=O)OC + CC(C)C(O)C([O])=O | 359.5
C-O: COC(=O)C[O] + CC(C)C(O)[C]=O | 433.9
C-C: COC(=O)CO[C]=O + CC(C)[CH]O | 389.5
C-O: COC(=O)COC(=O)[CH]C(C)C + hydroxyl radical, [OH] | 385.1
C-C: COC(=O)COC(=O)[CH]O + isopropyl radical, C[CH]C | 315.4
C-C: C[CH]C(O)C(=O)OCC(=O)OC + methyl radical, [CH3] | 378.9
C-H: COC(=O)[CH]OC(=O)C(O)C(C)C + hydrogen atom, [H] | 394.5
C-H: COC(=O)COC(=O)[C](O)C(C)C + hydrogen atom, [H] | 350.0
O-H: COC(=O)COC(=O)C([O])C(C)C + hydrogen atom, [H] | 457.5
C-H: COC(=O)COC(=O)C(O)[C](C)C + hydrogen atom, [H] | 410.0
C-H: [CH2]C(C)C(O)C(=O)OCC(=O)OC + hydrogen atom, [H] | 429.1

### COC(=O)COC(=O)C(O)C(F)(F)F

C-O: methyl radical, [CH3] + [O]C(=O)COC(=O)C(O)C(F)(F)F | 381.4
C-O: methoxy radical, C[O] + O=[C]COC(=O)C(O)C(F)(F)F | 423.6
C-C: CO[C]=O + [CH2]OC(=O)C(O)C(F)(F)F | 383.6
C-O: [CH2]C(=O)OC + [O]C(=O)C(O)C(F)(F)F | 365.3
C-O: COC(=O)C[O] + O=[C]C(O)C(F)(F)F | 434.9
C-C: COC(=O)CO[C]=O + O[CH]C(F)(F)F | 370.8
C-O: COC(=O)COC(=O)[CH]C(F)(F)F + hydroxyl radical, [OH] | 391.1
C-C: COC(=O)COC(=O)[CH]O + F[C](F)F | 336.9
C-F: COC(=O)COC(=O)C(O)[C](F)F + fluorine atom, [F] | 528.9
C-H: [CH2]OC(=O)COC(=O)C(O)C(F)(F)F + hydrogen atom, [H] | 419.8
C-H: COC(=O)[CH]OC(=O)C(O)C(F)(F)F + hydrogen atom, [H] | 399.3
C-H: COC(=O)COC(=O)[C](O)C(F)(F)F + hydrogen atom, [H] | 369.7
O-H: COC(=O)COC(=O)C([O])C(F)(F)F + hydrogen atom, [H] | 475.4

### COC(=O)COC(=O)C(O)C(N)=O

C-O: methyl radical, [CH3] + NC(=O)C(O)C(=O)OCC([O])=O | 381.3
C-O: methoxy radical, C[O] + NC(=O)C(O)C(=O)OC[C]=O | 425.1
C-C: CO[C]=O + [CH2]OC(=O)C(O)C(N)=O | 390.3
C-O: [CH2]C(=O)OC + NC(=O)C(O)C([O])=O | 360.3
C-O: COC(=O)C[O] + NC(=O)C(O)[C]=O | 431.8
C-C: COC(=O)CO[C]=O + NC(=O)[CH]O | 337.5
C-O: COC(=O)COC(=O)[CH]C(N)=O + hydroxyl radical, [OH] | 371.6
C-C: COC(=O)COC(=O)[CH]O + N[C]=O | 308.8
C-N: COC(=O)COC(=O)C(O)[C]=O + amino radical, [NH2] | 436.3
C-H: [CH2]OC(=O)COC(=O)C(O)C(N)=O + hydrogen atom, [H] | 422.0
C-H: COC(=O)[CH]OC(=O)C(O)C(N)=O + hydrogen atom, [H] | 395.0
C-H: COC(=O)COC(=O)[C](O)C(N)=O + hydrogen atom, [H] | 330.5
O-H: COC(=O)COC(=O)C([O])C(N)=O + hydrogen atom, [H] | 466.9
N-H: COC(=O)COC(=O)C(O)C([NH])=O + hydrogen atom, [H] | 480.6